# Electron affinities of radicals, calculated (isolated molecules, 298.15 K, machine-learned potential, ±0.5 kcal/mol)

radical: anion | electron affinity (kcal/mol)
[NH]C(=O)CC(=O)c1cccc(N)c1: [NH-]C(=O)CC(=O)c1cccc(N)c1 | 73.4
NC(=O)[CH]C(=O)c1cccc(N)c1: NC(=O)[CH-]C(=O)c1cccc(N)c1 | 67.0
[NH]c1cccc(C(=O)CC(N)=O)c1: [NH-]c1cccc(C(=O)CC(N)=O)c1 | 50.6
[CH2]C(=O)NCNC(=O)OCN: [CH2-]C(=O)NCNC(=O)OCN | 44.6
CC(=O)[N]CNC(=O)OCN: CC(=O)[N-]CNC(=O)OCN | 73.1
CC(=O)NC[N]C(=O)OCN: CC(=O)NC[N-]C(=O)OCN | 73.5
[C]#CC(=O)OC: [C-]#CC(=O)OC | 86.9
CC1=NN=C(CC=Nc2ccc3cccc([N+](=O)[O-])c3c2)[N]1: Cc1nnc(CC=Nc2ccc3cccc([N+](=O)[O-])c3c2)[n-]1 | 83.7